Calculated geometry and vibrations (isolated molecules, Å, at the energy minimum):

O=C1N[C@H](c2cccs2)[C@@H]1OC(F)(F)F, C8H6F3NO2S:

Vibrational wavenumbers, cm⁻¹: 29, 44, 47, 52, 86, 148, 182, 208, 225, 353, 375, 402, 444, 472, 506, 552, 581, 599, 624, 646, 663, 703, 716, 734, 766, 819, 849, 869, 895, 919, 930, 979, 1007, 1064, 1101, 1164, 1180, 1190, 1199, 1235, 1253, 1262, 1292, 1323, 1347, 1379, 1409, 1414, 1481, 1581, 1879, 3075, 3110, 3209, 3227, 3256, 3625
Zero-point energy: 3.761 eV
Entropy at 298.15 K (vibrations below 60 cm^-1 counted as 60): 484.9 J/(mol K)
Rotational constants (GHz): 0.697, 0.492, 0.349

21
C8H6F3NO2S
C -0.491 1.034 0.600
C -2.534 0.579 0.242
C 1.863 0.405 -2.472
C -1.399 -0.199 0.940
F 0.661 -1.778 1.660
C 2.663 0.451 -1.366
N -1.714 1.666 0.099
C -0.438 -2.304 1.105
C 0.581 0.829 -0.410
F -0.088 -3.335 0.366
H -1.877 2.576 -0.300
H -0.079 1.515 1.487
H -1.574 -0.324 2.007
H 2.360 0.769 0.807
O -1.083 -1.423 0.320
O -3.674 0.357 -0.044
S 0.217 0.653 -2.081
H 3.733 0.322 -1.398
F -1.201 -2.739 2.110
C 1.923 0.699 -0.178
H 2.154 0.247 -3.496

O=C1N[C@H](c2cccs2)[C@H]1c1ccc(Cl)cc1, C13H10ClNOS:

Vibrational wavenumbers, cm⁻¹: 6, 28, 34, 61, 79, 123, 158, 177, 227, 270, 329, 353, 368, 378, 414, 446, 498, 515, 554, 591, 607, 641, 644, 679, 715, 725, 748, 764, 785, 837, 843, 849, 868, 889, 918, 947, 970, 986, 989, 1036, 1038, 1061, 1101, 1120, 1124, 1159, 1181, 1203, 1212, 1234, 1247, 1263, 1304, 1328, 1343, 1354, 1382, 1413, 1437, 1484, 1534, 1581, 1618, 1648, 1853, 3061, 3084, 3174, 3196, 3206, 3212, 3214, 3225, 3254, 3613
Zero-point energy: 5.425 eV
Entropy at 298.15 K (vibrations below 60 cm^-1 counted as 60): 516.1 J/(mol K)
Rotational constants (GHz): 0.771, 0.187, 0.157

27
C13H10ClNOS
C -2.100 -0.104 -0.786
O 0.718 3.360 -0.827
S -3.395 0.966 -0.413
C 1.263 -0.693 1.374
C -2.495 -1.410 -0.687
C 3.643 -0.933 1.290
C 0.156 2.298 -0.846
C 1.333 0.414 0.525
H -1.831 -2.239 -0.886
H 2.358 -2.229 2.414
H 4.707 0.502 0.111
H -0.590 1.283 0.941
C -4.464 -0.339 -0.114
C 2.410 -1.373 1.757
C 2.580 0.840 0.074
C 3.739 0.169 0.454
C -0.735 0.405 -1.078
H -0.146 -0.378 -1.557
H 0.300 -1.027 1.740
H 2.653 1.713 -0.560
H -4.359 -2.493 -0.171
N -0.658 1.694 -1.767
H -0.889 1.956 -2.712
Cl 5.080 -1.771 1.767
H -5.487 -0.144 0.159
C -3.856 -1.547 -0.298
C 0.066 1.082 0.094

O=C1N[C@H](c2cccs2)[C@@H]1c1ccc(Cl)cc1, C13H10ClNOS:

Vibrational wavenumbers, cm⁻¹: 30, 31, 46, 56, 95, 113, 166, 181, 230, 297, 317, 360, 373, 377, 414, 452, 502, 516, 550, 591, 611, 640, 648, 680, 714, 715, 748, 765, 804, 821, 842, 843, 865, 888, 915, 930, 965, 986, 992, 1016, 1037, 1062, 1100, 1120, 1124, 1141, 1187, 1203, 1211, 1242, 1252, 1278, 1305, 1326, 1336, 1353, 1386, 1415, 1435, 1482, 1534, 1579, 1618, 1648, 1851, 3058, 3079, 3179, 3196, 3204, 3211, 3214, 3224, 3254, 3613
Zero-point energy: 5.427 eV
Entropy at 298.15 K (vibrations below 60 cm^-1 counted as 60): 512.0 J/(mol K)
Rotational constants (GHz): 0.536, 0.309, 0.230

27
C13H10ClNOS
C -1.693 -0.520 0.322
H -2.633 -0.722 -2.567
N -1.719 -0.831 -2.158
C 2.411 1.762 -0.644
H -2.436 -0.065 3.551
C 1.531 -0.559 0.604
H 1.281 1.096 -2.337
C 1.122 -0.284 -0.702
C -2.213 0.081 2.506
C -2.177 1.308 1.906
C -1.294 -1.337 -0.854
H 2.667 0.110 2.307
Cl 3.820 2.576 1.510
C 2.789 1.476 0.659
H 0.634 -2.211 -1.518
C 1.575 0.879 -1.320
O -0.077 -0.417 -3.792
H -1.585 -2.375 -0.679
H -1.920 -2.017 1.855
C 0.186 -1.224 -1.397
H 2.763 2.664 -1.121
S -1.807 1.194 0.240
C -0.469 -0.744 -2.704
C -1.937 -0.970 1.591
C 2.358 0.317 1.293
H 1.186 -1.458 1.098
H -2.364 2.270 2.351

O=C1N[C@H](c2cccs2)[C@H]1c1cccs1, C11H9NOS2:

Vibrational wavenumbers, cm⁻¹: 25, 32, 40, 78, 96, 141, 177, 241, 262, 322, 360, 419, 489, 500, 542, 555, 581, 601, 638, 650, 689, 711, 714, 759, 765, 786, 841, 856, 864, 869, 885, 918, 922, 927, 981, 1028, 1061, 1062, 1097, 1100, 1140, 1173, 1185, 1232, 1247, 1262, 1272, 1332, 1354, 1381, 1389, 1413, 1483, 1485, 1579, 1582, 1857, 3064, 3083, 3207, 3217, 3225, 3229, 3255, 3255, 3612
Zero-point energy: 4.780 eV
Entropy at 298.15 K (vibrations below 60 cm^-1 counted as 60): 483.7 J/(mol K)
Rotational constants (GHz): 0.877, 0.324, 0.251

24
C11H9NOS2
H -3.983 0.726 2.984
C 1.709 -0.022 -0.898
C -2.349 -0.676 3.059
C 2.684 -0.517 -0.077
C -0.885 -0.003 -0.520
C -2.720 0.612 1.167
C -1.330 1.125 -1.472
H -2.435 -1.112 4.040
O -2.367 1.468 -1.971
C 3.653 -1.288 -0.776
C 0.498 0.742 -0.501
C -3.136 0.279 2.487
H 0.665 1.228 0.462
C -1.625 -0.100 0.764
H 2.701 -0.338 0.988
H -3.214 1.328 0.528
C 3.390 -1.357 -2.114
H 3.962 -1.854 -2.879
H 0.274 2.516 -1.876
H -0.806 -0.962 -1.034
H 4.505 -1.759 -0.312
S -1.102 -1.183 1.999
N -0.061 1.637 -1.516
S 1.973 -0.491 -2.532

O=C1N[C@H](c2cccs2)[C@@H]1c1cccs1, C11H9NOS2:

Vibrational wavenumbers, cm⁻¹: 37, 42, 49, 60, 123, 139, 178, 240, 257, 357, 365, 411, 488, 501, 524, 568, 583, 608, 643, 648, 682, 710, 714, 761, 763, 808, 824, 842, 860, 870, 882, 914, 921, 928, 965, 1008, 1064, 1064, 1097, 1100, 1132, 1174, 1189, 1241, 1250, 1271, 1277, 1329, 1353, 1385, 1389, 1416, 1480, 1483, 1576, 1579, 1855, 3057, 3081, 3205, 3215, 3224, 3227, 3253, 3255, 3614
Zero-point energy: 4.780 eV
Entropy at 298.15 K (vibrations below 60 cm^-1 counted as 60): 481.3 J/(mol K)
Rotational constants (GHz): 0.633, 0.527, 0.366

24
C11H9NOS2
H -0.898 -0.749 4.152
S -1.277 1.852 -0.139
S -0.311 -1.768 0.751
C -2.307 0.618 -2.122
H 2.472 0.661 0.926
H 3.003 -1.593 -0.503
C 1.245 0.920 -0.911
C 2.018 -0.119 -1.749
H -3.629 1.740 -0.767
C -0.553 -0.885 3.139
N 2.382 -0.810 -0.628
C 0.513 -0.154 2.551
C 0.760 -0.522 1.256
H -1.889 -2.494 2.457
O 2.233 -0.287 -2.919
C -0.215 0.982 -1.178
C 1.752 0.091 0.336
C -1.088 -1.798 2.275
C -0.907 0.376 -2.191
H 1.077 0.614 3.060
H -0.421 -0.208 -2.958
H -3.023 0.229 -2.829
H 1.713 1.903 -0.950
C -2.649 1.402 -1.059

O=C1N[C@H](c2ccncc2)[C@H]1c1cccs1, C12H10N2OS:

Vibrational wavenumbers, cm⁻¹: 24, 29, 38, 75, 96, 141, 217, 240, 246, 311, 355, 382, 422, 491, 507, 548, 580, 580, 635, 650, 675, 711, 747, 757, 762, 824, 843, 858, 864, 890, 899, 924, 934, 981, 993, 1007, 1008, 1033, 1062, 1088, 1098, 1106, 1141, 1175, 1194, 1229, 1242, 1254, 1270, 1273, 1334, 1350, 1382, 1389, 1400, 1448, 1485, 1531, 1581, 1613, 1648, 1859, 3066, 3080, 3172, 3175, 3188, 3201, 3217, 3229, 3256, 3613
Zero-point energy: 5.370 eV
Entropy at 298.15 K (vibrations below 60 cm^-1 counted as 60): 485.9 J/(mol K)
Rotational constants (GHz): 0.833, 0.323, 0.244

26
C12H10N2OS
C 0.697 -0.369 0.522
S -2.165 -0.542 -1.553
C -1.880 -0.605 0.146
H 1.508 -0.888 2.557
H 2.151 1.773 1.487
C -2.772 -1.436 0.764
C 2.665 1.282 -2.238
N 0.829 -0.422 1.978
C 3.084 2.445 -0.330
C -3.692 -2.029 -0.147
O -1.129 -0.115 3.254
C -0.762 0.162 0.754
H -0.827 1.231 0.549
H 3.596 3.274 0.141
H -4.020 -1.927 -2.320
C 2.274 1.605 0.426
C -3.478 -1.638 -1.436
H 2.838 1.175 -3.301
H -2.776 -1.594 1.832
N 3.287 2.303 -1.642
H -4.476 -2.709 0.144
H 1.371 -0.427 -2.112
H 0.681 -1.355 0.057
C -0.481 -0.119 2.245
C 1.634 0.544 -0.205
C 1.842 0.383 -1.572